## Effects of one substituent, calculated (gas phase, 298.15 K, machine-learned potential, ±1.9 kJ/mol)

### Bond dissociation enthalpy

| substituent | molecule | product | bond dissociation enthalpy (kJ/mol) |
| --- | --- | --- | --- |
| dimethylphosphino | CP(C)C1CN=NN1 | CP(C)C1CN=N[N]1 + [H] | 373.2 |
| isopropyl | CC(C)C1CN=NN1 | CC(C)C1CN=N[N]1 + [H] | 388.0 |
| hydroxymethyl | OCC1CN=NN1 | OCC1CN=N[N]1 + [H] | 388.1 |
| cyclobutyl | C1CC(C2CN=NN2)C1 | C1CC(C2CN=N[N]2)C1 + [H] | 389.6 |
| 2-oxopropyl | CC(=O)CC1CN=NN1 | CC(=O)CC1CN=N[N]1 + [H] | 390.8 |
| 4-methoxyphenyl | COc1ccc(C2CN=NN2)cc1 | COc1ccc(C2CN=N[N]2)cc1 + [H] | 392.8 |
| cyclopropyl | C1CC1C1CN=NN1 | C1CC1C1CN=N[N]1 + [H] | 393.6 |
| 4-chlorophenyl | Clc1ccc(C2CN=NN2)cc1 | Clc1ccc(C2CN=N[N]2)cc1 + [H] | 393.6 |
| methoxymethyl | COCC1CN=NN1 | COCC1CN=N[N]1 + [H] | 394.5 |
| cyano | N#CC1CN=NN1 | N#CC1CN=N[N]1 + [H] | 400.0 |
| hydroxy | OC1CN=NN1 | OC1CN=N[N]1 + [H] | 415.7 |
| nitro | O=[N+]([O-])C1CN=NN1 | O=[N+]([O-])C1CN=N[N]1 + [H] | 421.4 |

| substituent | molecule | product | bond dissociation enthalpy (kJ/mol) |
| --- | --- | --- | --- |
| formyl | O=CC(O)(O)C[SiH3] | O=C[C](O)O + [CH2][SiH3] | 279.1 |
| 4-cyanophenyl | N#Cc1ccc(C(O)(O)C[SiH3])cc1 | N#Cc1ccc([C](O)O)cc1 + [CH2][SiH3] | 309.6 |
| carboxy | O=C(O)C(O)(O)C[SiH3] | O=C(O)[C](O)O + [CH2][SiH3] | 318.5 |
| 2-oxopropyl | CC(=O)CC(O)(O)C[SiH3] | CC(=O)C[C](O)O + [CH2][SiH3] | 356.1 |
| propargyl | C#CCC(O)(O)C[SiH3] | C#CC[C](O)O + [CH2][SiH3] | 360.9 |
| H | OC(O)C[SiH3] | O[CH]O + [CH2][SiH3] | 371.7 |

### Imine formation with methylamine with CN

| substituent | molecule | product | reaction enthalpy (kJ/mol) |
| --- | --- | --- | --- |
| trifluoromethoxy | NCC(C=O)COC(F)(F)F | CN=CC(CN)COC(F)(F)F + O | -22.4 |
| H | CC(C=O)CN | CN=CC(C)CN + O | -21.2 |
| cyclopropyl | NCC(C=O)CC1CC1 | CN=CC(CN)CC1CC1 + O | -19.9 |
| mercapto | NCC(C=O)CS | CN=CC(CN)CS + O | -19.8 |
| carboxymethyl | NCC(C=O)CCC(=O)O | CN=CC(CN)CCC(=O)O + O | -19.1 |
| tert-butyl | CC(C)(C)CC(C=O)CN | CN=CC(CN)CC(C)(C)C + O | -16.9 |
| silyl | NCC(C=O)C[SiH3] | CN=CC(CN)C[SiH3] + O | -16.5 |
| 2-thienyl | NCC(C=O)Cc1cccs1 | CN=CC(CN)Cc1cccs1 + O | -13.5 |